Bond dissociation enthalpies (computed, isolated molecules, 298.15 K, machine-learned potential, ±0.6 kcal/mol)

**NCC1CC(S)CCC1CO**

| bond | radicals formed | bond dissociation enthalpy (kcal/mol) |
| --- | --- | --- |
| C-N | amino radical ([NH2]) + [CH2]C1CC(S)CCC1CO | 89.4 |
| C-C | [CH2]N + OCC1[CH]CC(S)CC1 | 84.0 |
| C-S | NCC1C[CH]CCC1CO + sulfanyl radical ([SH]) | 75.0 |
| C-C | NCC1[CH]CCC(S)C1 + [CH2]O | 88.3 |
| C-O | [CH2]C1CCC(S)CC1CN + hydroxyl radical ([OH]) | 97.4 |
| N-H | [NH]CC1CC(S)CCC1CO + hydrogen atom ([H]) | 102.5 |
| C-H | N[CH]C1CC(S)CCC1CO + hydrogen atom ([H]) | 93.9 |
| C-H | NC[C]1CC(S)CCC1CO + hydrogen atom ([H]) | 97.9 |
| C-H | NCC1[CH]C(S)CCC1CO + hydrogen atom ([H]) | 98.8 |
| C-H | NCC1C[C](S)CCC1CO + hydrogen atom ([H]) | 94.1 |
| S-H | NCC1CC([S])CCC1CO + hydrogen atom ([H]) | 87.7 |
| C-H | NCC1CC(S)[CH]CC1CO + hydrogen atom ([H]) | 98.6 |
| C-H | NCC1CC(S)C[CH]C1CO + hydrogen atom ([H]) | 99.3 |
| C-H | NCC1CC(S)CC[C]1CO + hydrogen atom ([H]) | 99.6 |
| C-H | NCC1CC(S)CCC1[CH]O + hydrogen atom ([H]) | 95.2 |
| O-H | NCC1CC(S)CCC1C[O] + hydrogen atom ([H]) | 108.4 |

**CS(=O)(=O)c1nccc(C(=O)O)n1**

| bond | radicals formed | bond dissociation enthalpy (kcal/mol) |
| --- | --- | --- |
| C-S | methyl radical ([CH3]) + O=C(O)c1ccnc([S](=O)=O)n1 | 75.2 |
| C-S | C[S](=O)=O + O=C(O)c1ccn[c]n1 | 73.8 |
| C-C | CS(=O)(=O)c1n[c]ccn1 + O=[C]O | 100.5 |
| C-O | CS(=O)(=O)c1nccc([C]=O)n1 + hydroxyl radical ([OH]) | 113.3 |
| C-H | [CH2]S(=O)(=O)c1nccc(C(=O)O)n1 + hydrogen atom ([H]) | 105.2 |
| C-H | CS(=O)(=O)c1n[c]cc(C(=O)O)n1 + hydrogen atom ([H]) | 109.3 |
| C-H | CS(=O)(=O)c1nc[c]c(C(=O)O)n1 + hydrogen atom ([H]) | 117.7 |
| O-H | CS(=O)(=O)c1nccc(C([O])=O)n1 + hydrogen atom ([H]) | 113.8 |

**C=CCOCC=COC(F)(F)F**

| bond | radicals formed | bond dissociation enthalpy (kcal/mol) |
| --- | --- | --- |
| C-C | vinyl radical ([CH]=C) + [CH2]OCC=COC(F)(F)F | 97.3 |
| C-O | allyl radical ([CH2]C=C) + [O]CC=COC(F)(F)F | 71.3 |
| C-O | C=CC[O] + [CH2]C=COC(F)(F)F | 70.1 |
| C-C | [CH2]OCC=C + [CH]=COC(F)(F)F | 100.8 |
| C-O | [CH]=CCOCC=C + [O]C(F)(F)F | 109.8 |
| C-O | C=CCOCC=C[O] + F[C](F)F | 79.4 |
| C-F | C=CCOCC=CO[C](F)F + fluorine atom ([F]) | 127.9 |
| C-H | [CH]=CCOCC=COC(F)(F)F + hydrogen atom ([H]) | 111.6 |
| C-H | C=[C]COCC=COC(F)(F)F + hydrogen atom ([H]) | 109.2 |
| C-H | C=C[CH]OCC=COC(F)(F)F + hydrogen atom ([H]) | 81.0 |
| C-H | C=CCO[CH]C=COC(F)(F)F + hydrogen atom ([H]) | 80.6 |
| C-H | C=CCOC[C]=COC(F)(F)F + hydrogen atom ([H]) | 113.2 |
| C-H | C=CCOCC=[C]OC(F)(F)F + hydrogen atom ([H]) | 112.2 |

**CC(=O)Nc1ccc2ccc(S)nc2c1**

| bond | radicals formed | bond dissociation enthalpy (kcal/mol) |
| --- | --- | --- |
| C-C | methyl radical ([CH3]) + O=[C]Nc1ccc2ccc(S)nc2c1 | 88.1 |
| C-N | acetyl radical (C[C]=O) + [NH]c1ccc2ccc(S)nc2c1 | 82.7 |
| C-N | CC([NH])=O + Sc1ccc2cc[c]cc2n1 | 110.1 |
| C-S | CC(=O)Nc1ccc2cc[c]nc2c1 + sulfanyl radical ([SH]) | 84.7 |
| C-H | [CH2]C(=O)Nc1ccc2ccc(S)nc2c1 + hydrogen atom ([H]) | 97.9 |
| N-H | CC(=O)[N]c1ccc2ccc(S)nc2c1 + hydrogen atom ([H]) | 96.5 |
| C-H | CC(=O)Nc1[c]cc2ccc(S)nc2c1 + hydrogen atom ([H]) | 113.7 |
| C-H | CC(=O)Nc1c[c]c2ccc(S)nc2c1 + hydrogen atom ([H]) | 113.0 |
| C-H | CC(=O)Nc1ccc2[c]cc(S)nc2c1 + hydrogen atom ([H]) | 112.7 |
| C-H | CC(=O)Nc1ccc2c[c]c(S)nc2c1 + hydrogen atom ([H]) | 113.8 |
| S-H | CC(=O)Nc1ccc2ccc([S])nc2c1 + hydrogen atom ([H]) | 86.9 |
| C-H | CC(=O)Nc1[c]c2nc(S)ccc2cc1 + hydrogen atom ([H]) | 115.5 |